Dissociation curves of [SH-] (hydrosulfide) and CN(C)C (trimethylamine), S···H (computed, isolated molecules, molecules kept rigid in the shapes that they have in contact, zero with the same shapes far apart, machine-learned potential, ±0.004 eV)

distance (Å): interaction energy (eV)
- 2.40: -0.253
- 2.60: -0.308
- 2.80: -0.322
- 3.00: -0.314
- 3.20: -0.293
- 3.50: -0.253
- 3.80: -0.212
- 4.30: -0.154
- 4.80: -0.113
- 5.80: -0.067
- 6.80: -0.042
- 8.80: -0.023